**Bond strengths, computed (gas phase, 298.15 K, some bonds left out, from a machine-learned potential, ±0.6 kcal/mol)**

N#CC(O)(CS)C(F)(F)F:

bond,radicals formed,bond dissociation enthalpy (kcal/mol)
C-C,N#C[C](O)C(F)(F)F + [CH2]S,73.8
C-S,[CH2]C(O)(C#N)C(F)(F)F + [SH],75.9
C-C,N#C[C](O)CS + F[C](F)F,79.4
C-O,N#C[C](CS)C(F)(F)F + [OH],85.9
S-H,N#CC(O)(C[S])C(F)(F)F + [H],87.0
C-H,N#CC(O)([CH]S)C(F)(F)F + [H],94.7
C-C,[C]#N + O[C](CS)C(F)(F)F,106.4
O-H,N#CC([O])(CS)C(F)(F)F + [H],111.8
C-F,N#CC(O)(CS)[C](F)F + [F],124.8

Nc1ccc(-c2ccco2)cc1:

bond,radicals formed,bond dissociation enthalpy (kcal/mol)
N-H,[NH]c1ccc(-c2ccco2)cc1 + [H],88.3
C-N,[NH2] + [c]1ccc(-c2ccco2)cc1,104.5
C-H,Nc1c[c]c(-c2ccco2)cc1 + [H],112.6
C-H,Nc1[c]cc(-c2ccco2)cc1 + [H],113.3
C-H,Nc1ccc(-c2[c]cco2)cc1 + [H],119.6
C-H,Nc1ccc(-c2c[c]co2)cc1 + [H],119.8
C-H,Nc1ccc(-c2cc[c]o2)cc1 + [H],119.9
C-C,Nc1cc[c]cc1 + [c]1ccco1,128.7

CC(C)c1ccc(S(C)(=O)=O)cc1:

bond,radicals formed,bond dissociation enthalpy (kcal/mol)
C-S,CC(C)c1ccc([S](=O)=O)cc1 + [CH3],71.6
C-C,[CH3] + C[CH]c1ccc(S(C)(=O)=O)cc1,76.3
C-S,CC(C)c1cc[c]cc1 + C[S](=O)=O,83.8
C-H,C[C](C)c1ccc(S(C)(=O)=O)cc1 + [H],86.4
C-C,C[CH]C + CS(=O)(=O)c1cc[c]cc1,101.6
C-H,[CH2]C(C)c1ccc(S(C)(=O)=O)cc1 + [H],101.7
C-H,[CH2]S(=O)(=O)c1ccc(C(C)C)cc1 + [H],104.2
C-H,CC(C)c1[c]cc(S(C)(=O)=O)cc1 + [H],112.5
C-H,CC(C)c1c[c]c(S(C)(=O)=O)cc1 + [H],114.3

CCc1cccc(C=CCC(C)=O)c1:

bond,radicals formed,bond dissociation enthalpy (kcal/mol)
C-C,[CH2]C=Cc1cccc(CC)c1 + C[C]=O,64.0
C-H,CCc1cccc(C=C[CH]C(C)=O)c1 + [H],76.1
C-C,[CH3] + [CH2]c1cccc(C=CCC(C)=O)c1,77.6
C-C,CCc1cccc(C=CC[C]=O)c1 + [CH3],84.2
C-H,C[CH]c1cccc(C=CCC(C)=O)c1 + [H],87.4
C-C,[CH]=Cc1cccc(CC)c1 + [CH2]C(C)=O,95.0
C-H,[CH2]C(=O)CC=Cc1cccc(CC)c1 + [H],96.1
C-H,[CH2]Cc1cccc(C=CCC(C)=O)c1 + [H],101.7
C-C,[CH2]C + CC(=O)CC=Cc1c[c]ccc1,102.2
C-H,CCc1cccc([C]=CCC(C)=O)c1 + [H],104.1
C-H,CCc1cccc(C=[C]CC(C)=O)c1 + [H],108.8
C-H,CCc1[c]c(C=CCC(C)=O)ccc1 + [H],112.0
C-H,CCc1c[c]cc(C=CCC(C)=O)c1 + [H],112.6
C-H,CCc1[c]ccc(C=CCC(C)=O)c1 + [H],112.9
C-H,CCc1cc[c]c(C=CCC(C)=O)c1 + [H],113.1
C-C,CCc1c[c]ccc1 + [CH]=CCC(C)=O,116.5

OC(F)CCc1ccccc1:

bond,radicals formed,bond dissociation enthalpy (kcal/mol)
C-C,[CH2]C(O)F + [CH2]c1ccccc1,79.7
C-H,OC(F)C[CH]c1ccccc1 + [H],87.7
C-C,O[CH]F + [CH2]Cc1ccccc1,93.1
C-H,O[C](F)CCc1ccccc1 + [H],98.3
C-H,OC(F)[CH]Cc1ccccc1 + [H],100.7
C-C,[CH2]CC(O)F + [c]1ccccc1,102.9
O-H,[O]C(F)CCc1ccccc1 + [H],104.4
C-O,[OH] + F[CH]CCc1ccccc1,104.6
C-H,OC(F)CCc1c[c]ccc1 + [H],112.5
C-H,OC(F)CCc1[c]cccc1 + [H],112.8
C-H,OC(F)CCc1cc[c]cc1 + [H],113.0
C-F,O[CH]CCc1ccccc1 + [F],118.4

O=[N+]([O-])C1CC(NS(=O)(=O)c2ncncc2F)CCS1:

bond,radicals formed,bond dissociation enthalpy (kcal/mol)
C-S,O=[N+]([O-])C1CC(N[S](=O)=O)CCS1 + Fc1[c]ncnc1,76.3
N-S,[NH]C1CCSC([N+](=O)[O-])C1 + O=[S](=O)c1ncncc1F,79.8
C-N,O=[N+]([O-])C1C[CH]CCS1 + [NH]S(=O)(=O)c1ncncc1F,93.0
C-H,O=[N+]([O-])C1C[C](NS(=O)(=O)c2ncncc2F)CCS1 + [H],93.8
C-H,O=[N+]([O-])C1CC(NS(=O)(=O)c2ncncc2F)C[CH]S1 + [H],94.9
C-H,O=[N+]([O-])C1[CH]C(NS(=O)(=O)c2ncncc2F)CCS1 + [H],99.2
C-H,O=[N+]([O-])C1CC(NS(=O)(=O)c2ncncc2F)[CH]CS1 + [H],100.9
N-H,O=[N+]([O-])C1CC([N]S(=O)(=O)c2ncncc2F)CCS1 + [H],105.9
C-H,O=[N+]([O-])C1CC(NS(=O)(=O)c2ncn[c]c2F)CCS1 + [H],108.2
C-H,O=[N+]([O-])C1CC(NS(=O)(=O)c2n[c]ncc2F)CCS1 + [H],111.6
C-F,O=[N+]([O-])C1CC(NS(=O)(=O)c2[c]cncn2)CCS1 + [F],123.7

Nc1cccc(Cc2ccccc2)n1:

bond,radicals formed,bond dissociation enthalpy (kcal/mol)
C-H,Nc1cccc([CH]c2ccccc2)n1 + [H],83.9
C-C,Nc1ccc[c]n1 + [CH2]c1ccccc1,87.4
C-C,[CH2]c1cccc(N)n1 + [c]1ccccc1,91.4
N-H,[NH]c1cccc(Cc2ccccc2)n1 + [H],94.3
C-N,[NH2] + [c]1cccc(Cc2ccccc2)n1,104.9
C-H,Nc1c[c]cc(Cc2ccccc2)n1 + [H],111.7
C-H,Nc1cccc(Cc2c[c]ccc2)n1 + [H],112.3
C-H,Nc1cccc(Cc2[c]cccc2)n1 + [H],112.4
C-H,Nc1cccc(Cc2cc[c]cc2)n1 + [H],112.8
C-H,Nc1[c]ccc(Cc2ccccc2)n1 + [H],113.3
C-H,Nc1cc[c]c(Cc2ccccc2)n1 + [H],114.3

COC1CCN(OC(C)=O)C(=O)C1:

bond,radicals formed,bond dissociation enthalpy (kcal/mol)
N-O,COC1CC[N]C(=O)C1 + CC([O])=O,59.8
C-O,COC1CCN([O])C(=O)C1 + C[C]=O,72.1
C-O,[CH3] + CC(=O)ON1CCC([O])CC1=O,85.2
C-O,C[O] + CC(=O)ON1CC[CH]CC1=O,86.5
C-H,COC1C[CH]N(OC(C)=O)C(=O)C1 + [H],93.8
C-C,COC1CCN(O[C]=O)C(=O)C1 + [CH3],95.3
C-H,CO[C]1CCN(OC(C)=O)C(=O)C1 + [H],95.5
C-H,COC1[CH]C(=O)N(OC(C)=O)CC1 + [H],96.0
C-H,[CH2]OC1CCN(OC(C)=O)C(=O)C1 + [H],96.0
C-H,[CH2]C(=O)ON1CCC(OC)CC1=O + [H],99.7
C-H,COC1[CH]CN(OC(C)=O)C(=O)C1 + [H],101.4